Calculated positions (pm) and forces (nN, ±0.014), a distorted molecule. Atoms in the order of the SMILES, hydrogens last

CC(=S)OC[N+](=O)[O-]:

Energy above the relaxed shape: 1133 zJ

13
positions, forces
C -139.8 -66.7 -174.4 20.382 -1.873 6.431
C -81.8 -5.6 -28.5 -4.919 -7.686 -6.604
S -198.6 25.7 76.4 0.890 1.669 1.862
O 51.9 -58.9 -7.0 -10.515 0.997 -12.443
C 85.7 8.3 90.1 15.077 -9.343 17.881
N 140.7 134.8 112.4 -15.681 0.592 -24.649
O 182.5 167.6 206.0 9.241 6.962 17.207
O 87.5 207.2 0.6 4.229 -1.571 5.411
H -227.8 -49.7 -189.1 -16.165 2.275 -1.509
H -101.0 -174.5 -174.3 -1.218 2.718 -0.625
H -83.7 1.1 -234.9 0.988 -0.488 -2.213
H 201.1 -50.2 94.3 -2.599 2.054 1.474
H 52.0 -47.6 190.4 0.290 3.694 -2.224

Bond to hydrogen, length, relaxed length, force on H away from its neighbour:
C1–H9 90.8 108.3 16.332
C1–H10 114.6 108.9 -2.970
C1–H11 106.8 109.0 1.463
C5–H12 129.4 108.4 -3.197
C5–H13 119.7 108.5 -3.671